Computed tautomeric equilibria (isolated molecules, 298.15 K, ±3 kJ/mol):

tautomer A	tautomer B	ΔH (A to B) (kJ/mol)	ΔG (A to B) (kJ/mol)	B at equilibrium (%)
CSc1cc(C(C)=O)on1	C=C(O)c1cc(SC)no1	43	46	<1
CC(=O)OCC(=O)OC(C)Cc1ccccc1	C=C(O)OC=C(O)OC(C)Cc1ccccc1	227	229	<1
CC(=O)OCC(=O)OC(C)Cc1ccccc1	CC(=O)OC=C(O)OC(C)Cc1ccccc1	115	113	<1
CC(=O)OCC(=O)OC(C)Cc1ccccc1	C=C(O)OCC(=O)OC(C)Cc1ccccc1	111	115	<1